Calculated bond lengths and angles (isolated molecules, atoms numbered as in the SMILES, hydrogens last):

O=S(=O)(CCl)[C@H]1NCN[C@H]1CCO

bond	length (Å)
O1=S2	1.440
S2=O3	1.430
S2-C4	1.788
C4-Cl5	1.759
S2-C6	1.777
C6-N7	1.451
N7-C8	1.469
C8-N9	1.484
N9-C10	1.470
C10-C11	1.534
C11-C12	1.521
C12-O13	1.422
C10-C6	1.544

angle	value (degrees)
O1-S2-O3	119.9
O1-S2-C4	103.9
O1-S2-C6	110.8
O3-S2-C4	110.2
O3-S2-C6	107.8
C4-S2-C6	102.9
S2-C4-Cl5	112.8
S2-C6-N7	112.1
S2-C6-C10	116.8
N7-C6-C10	106.2
C6-N7-C8	103.0
N7-C8-N9	108.2
C8-N9-C10	107.9
N9-C10-C11	112.1

O=S(=O)(CF)[C@H]1C[C@H]1SC/N=N/c1cccc(/C=N/O)c1

bond	length (Å)
O1=S2	1.433
S2=O3	1.430
S2-C4	1.789
C4-F5	1.370
S2-C6	1.755
C6-C7	1.510
C7-C8	1.490
C8-S9	1.777
S9-C10	1.807
C10-N11	1.459
N11=N12	1.248
N12-C13	1.430
C13:C14	1.399
C14:C15	1.384
C15:C16	1.395
C16:C17	1.393
C17-C18	1.463
C18=N19	1.277
N19-O20	1.395
C17:C21	1.399
C8-C6	1.516
C21:C13	1.385

angle	value (degrees)
O1-S2-O3	121.0
O1-S2-C4	105.0
O1-S2-C6	110.0
O3-S2-C4	108.3
O3-S2-C6	106.9
C4-S2-C6	104.5
S2-C4-F5	110.2
S2-C6-C7	115.9
S2-C6-C8	123.8
C7-C6-C8	59.0
C6-C7-C8	60.7
C7-C8-S9	119.9
C7-C8-C6	60.3
S9-C8-C6	124.7

O=S(=O)(CF)[C@H]1C[C@H]1SC/N=N/c1cccc(/C=N\O)c1

bond	length (Å)
O1=S2	1.434
S2=O3	1.429
S2-C4	1.787
C4-F5	1.370
S2-C6	1.753
C6-C7	1.510
C7-C8	1.491
C8-S9	1.784
S9-C10	1.802
C10-N11	1.459
N11=N12	1.248
N12-C13	1.428
C13:C14	1.394
C14:C15	1.385
C15:C16	1.391
C16:C17	1.400
C17-C18	1.467
C18=N19	1.281
N19-O20	1.397
C17:C21	1.400
C8-C6	1.515
C21:C13	1.388

angle	value (degrees)
O1-S2-O3	120.9
O1-S2-C4	105.5
O1-S2-C6	109.3
O3-S2-C4	108.4
O3-S2-C6	107.4
C4-S2-C6	104.1
S2-C4-F5	109.7
S2-C6-C7	115.2
S2-C6-C8	122.7
C7-C6-C8	59.1
C6-C7-C8	60.6
C7-C8-S9	120.5
C7-C8-C6	60.3
S9-C8-C6	124.8

O=S(=O)(CN(O)/C=N/O)c1nnns1

bond	length (Å)
O1=S2	1.423
S2=O3	1.435
S2-C4	1.782
C4-N5	1.439
N5-O6	1.422
N5-C7	1.397
C7=N8	1.272
N8-O9	1.400
S2-C10	1.777
C10:N11	1.305
N11:N12	1.357
N12:N13	1.280
N13:S14	1.674
S14:C10	1.688

angle	value (degrees)
O1-S2-O3	121.2
O1-S2-C4	109.3
O1-S2-C10	108.9
O3-S2-C4	109.5
O3-S2-C10	105.0
C4-S2-C10	101.1
S2-C4-N5	107.6
C4-N5-O6	110.2
C4-N5-C7	116.7
O6-N5-C7	108.2
N5-C7-N8	120.4
C7-N8-O9	109.9
S2-C10-N11	122.4
S2-C10-S14	124.6